Bonds broken and formed, calculated (isolated molecules, 298.15 K, bond dissociation enthalpies in kcal/mol, from a machine-learned potential, ±0.5 kcal/mol)

C#CCNCCO + methane, C → CNCCO + propyne, C#CC; broken N-C in C#CCNCCO 71.0, C-H in methane, C 104.7; formed N-C in CNCCO 81.6, C-H in propyne, C#CC 91.5; ΔH 175.7 - 173.1 = 2.6 kcal/mol

NC(=O)C(N)C(=O)OCCO + hydrogen sulfide, S → NC(=O)C(N)S + O=COCCO; broken C-C in NC(=O)C(N)C(=O)OCCO 79.4, S-H in hydrogen sulfide, S 90.9; formed C-S in NC(=O)C(N)S 58.1, C-H in O=COCCO 99.1; ΔH 170.3 - 157.2 = 13.1 kcal/mol

C#CCC(CN)c1ccc(F)cc1 + hydrogen bromide, Br → C#CCC(Br)CN + fluorobenzene, Fc1ccccc1; broken C-C in C#CCC(CN)c1ccc(F)cc1 103.8, Br-H in hydrogen bromide, Br 87.2; formed C-Br in C#CCC(Br)CN 72.8, C-H in fluorobenzene, Fc1ccccc1 113.7; ΔH 191.0 - 186.5 = 4.5 kcal/mol